**Calculated reaction thermochemistry (gas phase, 298.15 K, ±0.5 to 1.2 kcal/mol)**

reaction	type	reaction enthalpy (kcal/mol)
C#CC1CCC(C(=O)OC)N(CCCc2ccccc2)C1 + ClCl → C#CC1CCC(C(=O)OC)N(CCCc2cccc(Cl)c2)C1 + Cl	chlorination of the aromatic ring	-29.2
C#CC1CCC(C(=O)OC)N(CCCc2ccccc2)C1 + O[N+](=O)[O-] → C#CC1CCC(C(=O)OC)N(CCCc2ccccc2[N+](=O)[O-])C1 + O	nitration of the aromatic ring with nitric acid	-30.5
C#CC1CCC(C(=O)OC)N(CCCc2ccccc2)C1 + O[N+](=O)[O-] → C#CC1CCC(C(=O)OC)N(CCCc2ccc([N+](=O)[O-])cc2)C1 + O	nitration of the aromatic ring with nitric acid	-28.0
C#CC1CCC(C(=O)OC)N(CCCc2ccccc2)C1 + O → C#CC1CCC(C(=O)O)N(CCCc2ccccc2)C1 + CO	hydrolysis of the C(=O)-O bond	5.2
C=CCC(=O)NCCO + Br → O=C(CCCBr)NCCO	addition of hydrogen bromide to the C=C bond	-19.4
C=CCC(=O)NCCO + Cl → CC(Cl)CC(=O)NCCO	addition of hydrogen chloride to the C=C bond	-18.6
C=CCC(=O)NCCO + ClCl → C=CCC(=O)NC(Cl)CO + Cl	chlorination of a saturated carbon	-28.5
C=CCC(=O)NCCO + O → O=C(CCCO)NCCO	addition of water to the C=C bond	-11.1
C=CCC(C=C)SC#N + C=CC=C → C=CCC(SC#N)C1CC=CCC1	Diels-Alder reaction with 1,3-butadiene	-39.6
C=CCC(C=C)SC#N + O → C=CCC(SC#N)C(C)O	addition of water to the C=C bond	-12.9
C=CCC(C=C)SC#N + [H][H] → C=CC(CCC)SC#N	hydrogenation of the C=C bond	-30.3
C=CCC(C=C)SC#N + BrBr → C=CC(CC(Br)CBr)SC#N	addition of bromine to the C=C bond	-28.6
CC(O)CON=O → C=CCON=O + O	loss of water	14.1
CC(O)CON=O + C → CC(C)O + CON=O	exchange of groups with methane	6.2
CC(O)CON=O + ClCl → CC(O)(Cl)CON=O + Cl	chlorination of a saturated carbon	-33.2
CC(O)CON=O + O → CC(O)CO + O=NO	hydrolysis of the nitrite	4.8
FC1CCCC1Cl + ClCl → FC1CCC(Cl)C1Cl + Cl	chlorination of a saturated carbon	-27.9
FC1CCCC1Cl + ClCl → FC1(Cl)CCCC1Cl + Cl	chlorination of a saturated carbon	-29.5
FC1CCCC1Cl → FC1C=CCC1 + Cl	loss of hydrogen chloride	14.3
FC1CCCC1Cl → FC1=CCCC1 + Cl	loss of hydrogen chloride	15.6